**Vibrations, computed (gas phase, harmonic)**

NS(=O)(=O)[C@@H]1CC[C@@H]2C[C@H](NCn3cccc3)CC[C@@H]21, C14H23N3O2S

Harmonic vibrations (cm^-1): 24, 30, 42, 56, 63, 80, 125, 129, 160, 176, 199, 215, 247, 270, 288, 306, 346, 357, 384, 404, 414, 446, 516, 533, 550, 575, 586, 624, 630, 640, 660, 688, 699, 714, 736, 785, 800, 810, 820, 836, 839, 878, 883, 885, 887, 926, 948, 955, 965, 984, 991, 1020, 1040, 1053, 1070, 1080, 1082, 1089, 1093, 1102, 1113, 1137, 1140, 1145, 1183, 1194, 1215, 1217, 1244, 1264, 1282, 1287, 1293, 1296, 1306, 1313, 1320, 1347, 1348, 1352, 1368, 1386, 1390, 1395, 1402, 1406, 1412, 1424, 1429, 1448, 1476, 1482, 1486, 1501, 1502, 1519, 1524, 1538, 1554, 1592, 2979, 3006, 3020, 3029, 3048, 3059, 3062, 3066, 3067, 3074, 3077, 3080, 3105, 3118, 3129, 3136, 3241, 3248, 3259, 3270, 3515, 3532, 3643
Zero-point energy: 979 kJ/mol
Entropy at 298.15 K (vibrations below 60 cm^-1 counted as 60): 586.3 J/(mol K)
Rotational constants (GHz): 0.879, 0.137, 0.131

NS(=O)(=O)[C@@H]1CC[C@@H]2C[C@H](NCn3cccc3)CC[C@H]21, C14H23N3O2S

Harmonic vibrations (cm^-1): 20, 24, 46, 48, 54, 81, 112, 144, 182, 185, 192, 219, 240, 259, 294, 337, 345, 372, 384, 415, 421, 447, 480, 501, 521, 535, 572, 594, 624, 628, 632, 649, 696, 711, 736, 748, 790, 807, 836, 856, 877, 883, 886, 887, 909, 935, 952, 975, 983, 985, 1003, 1038, 1063, 1078, 1079, 1083, 1089, 1094, 1096, 1101, 1116, 1136, 1161, 1176, 1179, 1185, 1193, 1221, 1237, 1262, 1271, 1278, 1293, 1296, 1304, 1313, 1323, 1332, 1338, 1350, 1356, 1375, 1390, 1396, 1399, 1407, 1414, 1416, 1428, 1449, 1486, 1489, 1492, 1498, 1505, 1508, 1516, 1538, 1554, 1592, 2953, 2977, 3003, 3022, 3022, 3025, 3046, 3069, 3071, 3072, 3078, 3080, 3101, 3102, 3127, 3129, 3241, 3248, 3259, 3270, 3521, 3537, 3649
Zero-point energy: 978 kJ/mol
Entropy at 298.15 K (vibrations below 60 cm^-1 counted as 60): 587.0 J/(mol K)
Rotational constants (GHz): 0.788, 0.134, 0.130

NS(=O)(=O)[C@@H]1CC[C@H]2C[C@@H](NCn3cccc3)CC[C@H]21, C14H23N3O2S

Harmonic vibrations (cm^-1): 12, 32, 41, 51, 72, 97, 140, 148, 165, 179, 202, 239, 255, 270, 290, 322, 353, 365, 391, 413, 433, 448, 481, 508, 535, 553, 595, 622, 624, 629, 648, 658, 668, 706, 738, 766, 804, 815, 841, 859, 881, 884, 888, 904, 911, 926, 936, 954, 964, 988, 1014, 1027, 1035, 1052, 1068, 1075, 1086, 1092, 1099, 1103, 1116, 1122, 1159, 1169, 1173, 1182, 1204, 1206, 1238, 1261, 1273, 1274, 1282, 1298, 1310, 1321, 1329, 1336, 1341, 1347, 1360, 1367, 1380, 1392, 1397, 1409, 1410, 1417, 1433, 1459, 1486, 1494, 1496, 1500, 1506, 1510, 1511, 1544, 1556, 1593, 2914, 2985, 3017, 3026, 3031, 3040, 3047, 3056, 3062, 3075, 3076, 3086, 3094, 3103, 3105, 3126, 3244, 3253, 3266, 3276, 3532, 3532, 3643
Zero-point energy: 979 kJ/mol
Entropy at 298.15 K (vibrations below 60 cm^-1 counted as 60): 580.0 J/(mol K)
Rotational constants (GHz): 0.728, 0.156, 0.141

NS(=O)(=O)[C@@H]1CC[C@@H]2CC[C@@H](Cl)C[C@H](O)[C@H]2SC1, C11H20ClNO3S2

Harmonic vibrations (cm^-1): 29, 47, 55, 63, 107, 135, 163, 196, 200, 212, 233, 246, 250, 259, 300, 314, 325, 349, 361, 380, 407, 421, 440, 458, 468, 487, 510, 514, 539, 588, 603, 641, 679, 711, 748, 772, 821, 848, 876, 898, 912, 912, 943, 955, 974, 1018, 1025, 1057, 1071, 1085, 1089, 1093, 1114, 1133, 1149, 1154, 1178, 1184, 1190, 1202, 1218, 1240, 1259, 1268, 1273, 1291, 1302, 1311, 1315, 1333, 1351, 1360, 1371, 1378, 1383, 1387, 1397, 1401, 1407, 1411, 1444, 1474, 1480, 1492, 1497, 1503, 1508, 1593, 2991, 3004, 3023, 3029, 3041, 3046, 3048, 3054, 3068, 3072, 3076, 3086, 3088, 3100, 3105, 3116, 3132, 3535, 3647, 3743
Zero-point energy: 836 kJ/mol
Entropy at 298.15 K (vibrations below 60 cm^-1 counted as 60): 570.9 J/(mol K)
Rotational constants (GHz): 0.803, 0.145, 0.134

NS(=O)(=O)[C@@H]1CC[C@@H]2CC[C@H](Cl)C[C@@H](O)[C@H]2SC1, C11H20ClNO3S2

Harmonic vibrations (cm^-1): 36, 41, 66, 78, 110, 130, 166, 168, 191, 198, 228, 239, 260, 281, 285, 316, 337, 361, 367, 380, 394, 406, 416, 432, 437, 483, 509, 563, 577, 604, 620, 653, 713, 757, 768, 795, 821, 842, 857, 869, 878, 917, 928, 948, 968, 997, 1020, 1039, 1059, 1071, 1087, 1092, 1119, 1138, 1146, 1154, 1167, 1175, 1192, 1224, 1232, 1253, 1257, 1269, 1283, 1295, 1302, 1310, 1323, 1335, 1358, 1362, 1379, 1383, 1389, 1397, 1401, 1404, 1409, 1416, 1430, 1470, 1477, 1490, 1494, 1498, 1507, 1593, 3019, 3020, 3029, 3037, 3043, 3045, 3047, 3051, 3055, 3058, 3072, 3082, 3091, 3094, 3104, 3104, 3125, 3537, 3649, 3813
Zero-point energy: 837 kJ/mol
Entropy at 298.15 K (vibrations below 60 cm^-1 counted as 60): 569.4 J/(mol K)
Rotational constants (GHz): 0.581, 0.176, 0.164

NS(=O)(=O)[C@@H]1CC[C@@H]2CCC[C@@H](C(F)(F)F)[C@@H]2C1, C11H18F3NO2S

Harmonic vibrations (cm^-1): 43, 46, 61, 90, 117, 137, 180, 195, 204, 229, 240, 269, 288, 307, 338, 344, 369, 378, 414, 442, 464, 481, 505, 522, 544, 570, 586, 629, 642, 655, 730, 766, 795, 823, 842, 873, 888, 896, 911, 926, 963, 996, 999, 1015, 1027, 1070, 1088, 1090, 1105, 1111, 1127, 1151, 1158, 1173, 1182, 1186, 1200, 1216, 1252, 1269, 1281, 1303, 1305, 1321, 1324, 1342, 1351, 1364, 1376, 1383, 1386, 1390, 1400, 1406, 1410, 1420, 1435, 1490, 1493, 1500, 1504, 1511, 1518, 1593, 3020, 3026, 3030, 3042, 3047, 3048, 3050, 3052, 3054, 3057, 3074, 3076, 3093, 3100, 3104, 3108, 3536, 3648
Zero-point energy: 784 kJ/mol
Entropy at 298.15 K (vibrations below 60 cm^-1 counted as 60): 541.4 J/(mol K)
Rotational constants (GHz): 0.758, 0.206, 0.193